# Electron affinities of radicals (calculated, gas phase, 298.15 K, machine-learned potential, ±0.5 kcal/mol)

{"radical": "CS[C](N)C(=O)NCC(=O)O", "anion": "CS[C-](N)C(=O)NCC(=O)O", "electron_affinity_kcal_per_mol": 46.4}
{"radical": "CSC(N)C(=O)[N]CC(=O)O", "anion": "CSC(N)C(=O)[N-]CC(=O)O", "electron_affinity_kcal_per_mol": 91.0}
{"radical": "CSC(N)C(=O)N[CH]C(=O)O", "anion": "CSC(N)C(=O)N[CH-]C(=O)O", "electron_affinity_kcal_per_mol": 44.8}
{"radical": "CSC(N)C(=O)NCC([O])=O", "anion": "CSC(N)C(=O)NCC(=O)[O-]", "electron_affinity_kcal_per_mol": 94.4}
{"radical": "COc1ccc(C[NH])cc1", "anion": "COc1ccc(C[NH-])cc1", "electron_affinity_kcal_per_mol": 23.1}
{"radical": "C=C(C)CC([O])[Si](C)(C)C", "anion": "C=C(C)CC([O-])[Si](C)(C)C", "electron_affinity_kcal_per_mol": 41.2}